# Bond dissociation enthalpy by substituent (computed, gas phase, 298.15 K, machine-learned potential, ±2 kJ/mol)

{"substituent": "vinyl", "molecule": "C=CCOCOCS", "product": "C=CCOC[O] + [CH2]S", "bond_dissociation_enthalpy_kj_per_mol": 332.2}
{"substituent": "H", "molecule": "COCOCS", "product": "COC[O] + [CH2]S", "bond_dissociation_enthalpy_kj_per_mol": 333.4}
{"substituent": "cyclobutyl", "molecule": "SCOCOCC1CCC1", "product": "[CH2]S + [O]COCC1CCC1", "bond_dissociation_enthalpy_kj_per_mol": 330.5}
{"substituent": "2-oxopropyl", "molecule": "CC(=O)CCOCOCS", "product": "CC(=O)CCOC[O] + [CH2]S", "bond_dissociation_enthalpy_kj_per_mol": 336.2}
{"substituent": "difluoromethyl", "molecule": "FC(F)COCOCS", "product": "[O]COCC(F)F + [CH2]S", "bond_dissociation_enthalpy_kj_per_mol": 332.7}
{"substituent": "mercapto", "molecule": "SCOCOCS", "product": "[CH2]S + [O]COCS", "bond_dissociation_enthalpy_kj_per_mol": 329.8}

{"substituent": "hydroxy", "molecule": "Oc1ccc2c(-c3ccccc3)c[nH]c2c1", "product": "Oc1ccc2c(c1)[N]C=C2c1ccccc1 + [H]", "bond_dissociation_enthalpy_kj_per_mol": 359.5}
{"substituent": "ethynyl", "molecule": "C#Cc1ccc2c(-c3ccccc3)c[nH]c2c1", "product": "C#Cc1ccc2c(c1)[N]C=C2c1ccccc1 + [H]", "bond_dissociation_enthalpy_kj_per_mol": 366.8}
{"substituent": "amino", "molecule": "Nc1ccc2c(-c3ccccc3)c[nH]c2c1", "product": "Nc1ccc2c(c1)[N]C=C2c1ccccc1 + [H]", "bond_dissociation_enthalpy_kj_per_mol": 353.1}
{"substituent": "carboxy", "molecule": "O=C(O)c1ccc2c(-c3ccccc3)c[nH]c2c1", "product": "O=C(O)c1ccc2c(c1)[N]C=C2c1ccccc1 + [H]", "bond_dissociation_enthalpy_kj_per_mol": 372.3}
{"substituent": "aminomethyl", "molecule": "NCc1ccc2c(-c3ccccc3)c[nH]c2c1", "product": "NCc1ccc2c(c1)[N]C=C2c1ccccc1 + [H]", "bond_dissociation_enthalpy_kj_per_mol": 365.8}
{"substituent": "mercapto", "molecule": "Sc1ccc2c(-c3ccccc3)c[nH]c2c1", "product": "Sc1ccc2c(c1)[N]C=C2c1ccccc1 + [H]", "bond_dissociation_enthalpy_kj_per_mol": 362.1}
{"substituent": "chloro", "molecule": "Clc1ccc2c(-c3ccccc3)c[nH]c2c1", "product": "Clc1ccc2c(c1)[N]C=C2c1ccccc1 + [H]", "bond_dissociation_enthalpy_kj_per_mol": 366.8}
{"substituent": "fluoro", "molecule": "Fc1ccc2c(-c3ccccc3)c[nH]c2c1", "product": "Fc1ccc2c(c1)[N]C=C2c1ccccc1 + [H]", "bond_dissociation_enthalpy_kj_per_mol": 365.3}
{"substituent": "nitro", "molecule": "O=[N+]([O-])c1ccc2c(-c3ccccc3)c[nH]c2c1", "product": "O=[N+]([O-])c1ccc2c(c1)[N]C=C2c1ccccc1 + [H]", "bond_dissociation_enthalpy_kj_per_mol": 374.8}
{"substituent": "methylthio", "molecule": "CSc1ccc2c(-c3ccccc3)c[nH]c2c1", "product": "CSc1ccc2c(c1)[N]C=C2c1ccccc1 + [H]", "bond_dissociation_enthalpy_kj_per_mol": 360.1}
{"substituent": "formyl", "molecule": "O=Cc1ccc2c(-c3ccccc3)c[nH]c2c1", "product": "O=Cc1ccc2c(c1)[N]C=C2c1ccccc1 + [H]", "bond_dissociation_enthalpy_kj_per_mol": 372.5}
{"substituent": "H", "molecule": "c1ccc(-c2c[nH]c3ccccc23)cc1", "product": "C1=C(c2ccccc2)c2ccccc2[N]1 + [H]", "bond_dissociation_enthalpy_kj_per_mol": 367.0}
{"substituent": "carbamoyl", "molecule": "NC(=O)c1ccc2c(-c3ccccc3)c[nH]c2c1", "product": "NC(=O)c1ccc2c(c1)[N]C=C2c1ccccc1 + [H]", "bond_dissociation_enthalpy_kj_per_mol": 371.0}
{"substituent": "cyclopropyl", "molecule": "c1ccc(-c2c[nH]c3cc(C4CC4)ccc23)cc1", "product": "C1=C(c2ccccc2)c2ccc(C3CC3)cc2[N]1 + [H]", "bond_dissociation_enthalpy_kj_per_mol": 362.0}
{"substituent": "methyl", "molecule": "Cc1ccc2c(-c3ccccc3)c[nH]c2c1", "product": "Cc1ccc2c(c1)[N]C=C2c1ccccc1 + [H]", "bond_dissociation_enthalpy_kj_per_mol": 364.5}
{"substituent": "ethyl", "molecule": "CCc1ccc2c(-c3ccccc3)c[nH]c2c1", "product": "CCc1ccc2c(c1)[N]C=C2c1ccccc1 + [H]", "bond_dissociation_enthalpy_kj_per_mol": 364.4}
{"substituent": "cyano", "molecule": "N#Cc1ccc2c(-c3ccccc3)c[nH]c2c1", "product": "N#Cc1ccc2c(c1)[N]C=C2c1ccccc1 + [H]", "bond_dissociation_enthalpy_kj_per_mol": 372.3}
{"substituent": "acetyl", "molecule": "CC(=O)c1ccc2c(-c3ccccc3)c[nH]c2c1", "product": "CC(=O)c1ccc2c(c1)[N]C=C2c1ccccc1 + [H]", "bond_dissociation_enthalpy_kj_per_mol": 371.0}
{"substituent": "dimethylamino", "molecule": "CN(C)c1ccc2c(-c3ccccc3)c[nH]c2c1", "product": "CN(C)c1ccc2c(c1)[N]C=C2c1ccccc1 + [H]", "bond_dissociation_enthalpy_kj_per_mol": 350.6}
{"substituent": "isopropyl", "molecule": "CC(C)c1ccc2c(-c3ccccc3)c[nH]c2c1", "product": "CC(C)c1ccc2c(c1)[N]C=C2c1ccccc1 + [H]", "bond_dissociation_enthalpy_kj_per_mol": 364.0}